Computed bonds broken and formed (isolated molecules, 298.15 K, bond dissociation enthalpies in kcal/mol, ±0.5 kcal/mol)

O=C(O)OCB(O)O + hydrogen bromide (Br) -> O=C(O)Br + OCB(O)O
Broken: C-O in O=C(O)OCB(O)O 99.2, Br-H in hydrogen bromide (Br) 87.2
Formed: C-Br in O=C(O)Br 68.8, O-H in OCB(O)O 102.9
ΔH = 186.4 - 171.7 = 14.7 kcal/mol

C#CC(C)CBr + water (O) -> C#CC(C)CO + hydrogen bromide (Br)
Broken: C-Br in C#CC(C)CBr 71.9, O-H in water (O) 118.6
Formed: C-O in C#CC(C)CO 96.6, Br-H in hydrogen bromide (Br) 87.2
ΔH = 190.5 - 183.8 = 6.7 kcal/mol